Effects of one substituent, computed (isolated molecules, 298.15 K, ±2 kJ/mol)

Bond dissociation enthalpy:

{"substituent": "4-fluorophenyl", "molecule": "CC(=O)OCC(=O)C(=O)Cc1ccc(F)cc1", "product": "CC(=O)OCC(=O)C(=O)[CH]c1ccc(F)cc1 + [H]", "bond_dissociation_enthalpy_kj_per_mol": 341.3}
{"substituent": "propynyl", "molecule": "CC#CCC(=O)C(=O)COC(C)=O", "product": "CC#C[CH]C(=O)C(=O)COC(C)=O + [H]", "bond_dissociation_enthalpy_kj_per_mol": 342.0}
{"substituent": "ethynyl", "molecule": "C#CCC(=O)C(=O)COC(C)=O", "product": "C#C[CH]C(=O)C(=O)COC(C)=O + [H]", "bond_dissociation_enthalpy_kj_per_mol": 349.1}
{"substituent": "dihydroxyboryl", "molecule": "CC(=O)OCC(=O)C(=O)CB(O)O", "product": "CC(=O)OCC(=O)C(=O)[CH]B(O)O + [H]", "bond_dissociation_enthalpy_kj_per_mol": 394.2}
{"substituent": "H", "molecule": "CC(=O)OCC(=O)C(C)=O", "product": "[CH2]C(=O)C(=O)COC(C)=O + [H]", "bond_dissociation_enthalpy_kj_per_mol": 398.2}
{"substituent": "silyl", "molecule": "CC(=O)OCC(=O)C(=O)C[SiH3]", "product": "CC(=O)OCC(=O)C(=O)[CH][SiH3] + [H]", "bond_dissociation_enthalpy_kj_per_mol": 399.6}
{"substituent": "carbamoyl", "molecule": "CC(=O)OCC(=O)C(=O)CC(N)=O", "product": "CC(=O)OCC(=O)C(=O)[CH]C(N)=O + [H]", "bond_dissociation_enthalpy_kj_per_mol": 400.0}

Deprotonation enthalpy:

{"substituent": "cyanomethyl", "molecule": "C=CCCC(=O)CC#N", "product": "C=CC[CH-]C(=O)CC#N", "deprotonation_enthalpy_kj_per_mol": 1460.0}
{"substituent": "acetoxy", "molecule": "C=CCCC(=O)OC(C)=O", "product": "C=CC[CH-]C(=O)OC(C)=O", "deprotonation_enthalpy_kj_per_mol": 1466.8}
{"substituent": "fluoro", "molecule": "C=CCCC(=O)F", "product": "C=CC[CH-]C(=O)F", "deprotonation_enthalpy_kj_per_mol": 1496.4}
{"substituent": "phenoxy", "molecule": "C=CCCC(=O)Oc1ccccc1", "product": "C=CC[CH-]C(=O)Oc1ccccc1", "deprotonation_enthalpy_kj_per_mol": 1499.9}
{"substituent": "H", "molecule": "C=CCCC=O", "product": "C=CC[CH-]C=O", "deprotonation_enthalpy_kj_per_mol": 1512.3}
{"substituent": "hydroxy", "molecule": "C=CCCC(=O)O", "product": "C=CC[CH-]C(=O)O", "deprotonation_enthalpy_kj_per_mol": 1532.4}
{"substituent": "methoxy", "molecule": "C=CCCC(=O)OC", "product": "C=CC[CH-]C(=O)OC", "deprotonation_enthalpy_kj_per_mol": 1544.6}
{"substituent": "dimethylamino", "molecule": "C=CCCC(=O)N(C)C", "product": "C=CC[CH-]C(=O)N(C)C", "deprotonation_enthalpy_kj_per_mol": 1554.5}

{"substituent": "nitro", "molecule": "O=[N+]([O-])CS(=O)(=O)NCS", "product": "O=[N+]([O-])CS(=O)(=O)[N-]CS", "deprotonation_enthalpy_kj_per_mol": 1362.7}
{"substituent": "cyano", "molecule": "N#CCS(=O)(=O)NCS", "product": "N#CCS(=O)(=O)[N-]CS", "deprotonation_enthalpy_kj_per_mol": 1370.7}
{"substituent": "methylsulfonyl", "molecule": "CS(=O)(=O)CS(=O)(=O)NCS", "product": "CS(=O)(=O)CS(=O)(=O)[N-]CS", "deprotonation_enthalpy_kj_per_mol": 1380.8}
{"substituent": "carbamoyl", "molecule": "NC(=O)CS(=O)(=O)NCS", "product": "NC(=O)CS(=O)(=O)[N-]CS", "deprotonation_enthalpy_kj_per_mol": 1387.0}
{"substituent": "formyl", "molecule": "O=CCS(=O)(=O)NCS", "product": "O=CCS(=O)(=O)[N-]CS", "deprotonation_enthalpy_kj_per_mol": 1387.1}
{"substituent": "trifluoromethyl", "molecule": "O=S(=O)(CC(F)(F)F)NCS", "product": "O=S(=O)(CC(F)(F)F)[N-]CS", "deprotonation_enthalpy_kj_per_mol": 1387.2}
{"substituent": "bromo", "molecule": "O=S(=O)(CBr)NCS", "product": "O=S(=O)(CBr)[N-]CS", "deprotonation_enthalpy_kj_per_mol": 1388.9}
{"substituent": "chloro", "molecule": "O=S(=O)(CCl)NCS", "product": "O=S(=O)(CCl)[N-]CS", "deprotonation_enthalpy_kj_per_mol": 1390.3}
{"substituent": "acetamido", "molecule": "CC(=O)NCS(=O)(=O)NCS", "product": "CC(=O)NCS(=O)(=O)[N-]CS", "deprotonation_enthalpy_kj_per_mol": 1393.3}
{"substituent": "acetyl", "molecule": "CC(=O)CS(=O)(=O)NCS", "product": "CC(=O)CS(=O)(=O)[N-]CS", "deprotonation_enthalpy_kj_per_mol": 1394.1}
{"substituent": "hydroxymethyl", "molecule": "O=S(=O)(CCO)NCS", "product": "O=S(=O)(CCO)[N-]CS", "deprotonation_enthalpy_kj_per_mol": 1394.1}
{"substituent": "fluoro", "molecule": "O=S(=O)(CF)NCS", "product": "O=S(=O)(CF)[N-]CS", "deprotonation_enthalpy_kj_per_mol": 1398.3}
{"substituent": "carboxy", "molecule": "O=C(O)CS(=O)(=O)NCS", "product": "O=C(O)CS(=O)(=O)[N-]CS", "deprotonation_enthalpy_kj_per_mol": 1400.5}
{"substituent": "hydroxy", "molecule": "O=S(=O)(CO)NCS", "product": "O=S(=O)(CO)[N-]CS", "deprotonation_enthalpy_kj_per_mol": 1401.6}
{"substituent": "acetoxy", "molecule": "CC(=O)OCS(=O)(=O)NCS", "product": "CC(=O)OCS(=O)(=O)[N-]CS", "deprotonation_enthalpy_kj_per_mol": 1404.9}
{"substituent": "ethynyl", "molecule": "C#CCS(=O)(=O)NCS", "product": "C#CCS(=O)(=O)[N-]CS", "deprotonation_enthalpy_kj_per_mol": 1405.3}
{"substituent": "mercapto", "molecule": "O=S(=O)(CS)NCS", "product": "O=S(=O)(CS)[N-]CS", "deprotonation_enthalpy_kj_per_mol": 1405.4}
{"substituent": "methylthio", "molecule": "CSCS(=O)(=O)NCS", "product": "CSCS(=O)(=O)[N-]CS", "deprotonation_enthalpy_kj_per_mol": 1412.0}
{"substituent": "amino", "molecule": "NCS(=O)(=O)NCS", "product": "NCS(=O)(=O)[N-]CS", "deprotonation_enthalpy_kj_per_mol": 1413.4}
{"substituent": "methoxycarbonyl", "molecule": "COC(=O)CS(=O)(=O)NCS", "product": "COC(=O)CS(=O)(=O)[N-]CS", "deprotonation_enthalpy_kj_per_mol": 1414.1}
{"substituent": "benzyl", "molecule": "O=S(=O)(CCc1ccccc1)NCS", "product": "O=S(=O)(CCc1ccccc1)[N-]CS", "deprotonation_enthalpy_kj_per_mol": 1415.8}
{"substituent": "tert-butyl", "molecule": "CC(C)(C)CS(=O)(=O)NCS", "product": "CC(C)(C)CS(=O)(=O)[N-]CS", "deprotonation_enthalpy_kj_per_mol": 1416.5}
{"substituent": "phenyl", "molecule": "O=S(=O)(Cc1ccccc1)NCS", "product": "O=S(=O)(Cc1ccccc1)[N-]CS", "deprotonation_enthalpy_kj_per_mol": 1416.6}
{"substituent": "vinyl", "molecule": "C=CCS(=O)(=O)NCS", "product": "C=CCS(=O)(=O)[N-]CS", "deprotonation_enthalpy_kj_per_mol": 1417.2}
{"substituent": "aminomethyl", "molecule": "NCCS(=O)(=O)NCS", "product": "NCCS(=O)(=O)[N-]CS", "deprotonation_enthalpy_kj_per_mol": 1418.6}
{"substituent": "isopropyl", "molecule": "CC(C)CS(=O)(=O)NCS", "product": "CC(C)CS(=O)(=O)[N-]CS", "deprotonation_enthalpy_kj_per_mol": 1418.9}
{"substituent": "dimethylamino", "molecule": "CN(C)CS(=O)(=O)NCS", "product": "CN(C)CS(=O)(=O)[N-]CS", "deprotonation_enthalpy_kj_per_mol": 1420.0}
{"substituent": "H", "molecule": "CS(=O)(=O)NCS", "product": "CS(=O)(=O)[N-]CS", "deprotonation_enthalpy_kj_per_mol": 1420.4}
{"substituent": "cyclopropyl", "molecule": "O=S(=O)(CC1CC1)NCS", "product": "O=S(=O)(CC1CC1)[N-]CS", "deprotonation_enthalpy_kj_per_mol": 1422.2}
{"substituent": "ethyl", "molecule": "CCCS(=O)(=O)NCS", "product": "CCCS(=O)(=O)[N-]CS", "deprotonation_enthalpy_kj_per_mol": 1423.0}
{"substituent": "methoxy", "molecule": "COCS(=O)(=O)NCS", "product": "COCS(=O)(=O)[N-]CS", "deprotonation_enthalpy_kj_per_mol": 1423.1}
{"substituent": "methyl", "molecule": "CCS(=O)(=O)NCS", "product": "CCS(=O)(=O)[N-]CS", "deprotonation_enthalpy_kj_per_mol": 1424.2}